Proton affinities of CN=C(CC(C)(C)C)OC (calculated, isolated molecules, 298.15 K, machine-learned potential, ±2 kJ/mol)

ion formed: atom; proton affinity (kJ/mol)
C[NH+]=C(CC(C)(C)C)OC: N; 974.5
CN=C(CC(C)(C)C)[OH+]C: O; 801.7